Geometry and vibrations (computed, isolated molecules, Å, at the energy minimum)

NC[C@H]1CCC[C@@H]1CO, C7H15NO

Frequencies (harmonic, cm-1): 25, 89, 126, 210, 227, 248, 296, 330, 383, 438, 473, 599, 632, 757, 780, 799, 885, 910, 932, 952, 990, 1002, 1018, 1041, 1081, 1092, 1117, 1125, 1150, 1168, 1199, 1235, 1260, 1272, 1290, 1301, 1327, 1331, 1342, 1348, 1363, 1404, 1408, 1432, 1492, 1498, 1509, 1512, 1516, 1523, 1655, 2961, 2977, 2996, 3012, 3032, 3033, 3065, 3070, 3072, 3085, 3096, 3114, 3498, 3542, 3584
Zero-point energy: 6.027 eV
Entropy at 298.15 K (vibrations below 60 cm^-1 counted as 60): 397.5 J/(mol K)
Rotational constants (GHz): 2.196, 1.351, 0.897

24
NC[C@H]1CCC[C@@H]1CO C7H15NO
H -0.168 -2.007 1.275
C 0.315 0.517 0.203
H -2.572 1.705 -0.792
H -0.567 -0.613 -1.392
H 3.502 -0.419 -0.267
H -0.202 2.629 0.476
H -2.097 -0.450 1.228
H 2.122 1.594 -0.191
C -0.495 1.773 -0.132
C -1.975 -0.157 0.182
H -0.306 2.041 -1.174
H -2.399 1.846 0.943
C -0.593 -0.615 -0.296
H -1.110 -2.677 -0.054
N 2.589 -0.459 0.166
H -2.780 -0.629 -0.379
C -1.974 1.379 0.056
O 0.862 -2.594 -0.431
H 1.612 -2.009 -0.225
H 0.392 0.426 1.296
H 1.663 0.458 -1.456
C 1.718 0.592 -0.374
H 2.733 -0.310 1.157
C -0.270 -2.021 0.180

CC(=O)NCO[C@@H]1CC[C@H](C(F)(F)F)CC1, C10H16F3NO2

Frequencies (harmonic, cm-1): 26, 32, 38, 56, 66, 77, 133, 164, 182, 186, 246, 274, 335, 348, 374, 396, 413, 420, 460, 463, 508, 562, 574, 578, 631, 633, 671, 712, 794, 819, 842, 886, 901, 933, 946, 956, 1001, 1023, 1056, 1057, 1090, 1099, 1106, 1115, 1126, 1154, 1177, 1182, 1200, 1234, 1265, 1275, 1296, 1318, 1332, 1342, 1360, 1376, 1383, 1392, 1395, 1404, 1405, 1432, 1437, 1478, 1481, 1491, 1494, 1496, 1510, 1515, 1550, 1755, 3031, 3035, 3036, 3048, 3055, 3058, 3060, 3081, 3095, 3105, 3108, 3112, 3136, 3140, 3160, 3654
Zero-point energy: 7.213 eV
Entropy at 298.15 K (vibrations below 60 cm^-1 counted as 60): 537.4 J/(mol K)
Rotational constants (GHz): 1.455, 0.211, 0.207

32
CC(=O)NCO[C@@H]1CC[C@H](C(F)(F)F)CC1 C10H16F3NO2
H 1.278 1.613 -0.616
O -0.188 -0.552 -3.297
H -0.498 2.997 0.442
C 0.518 -0.282 -0.028
H -0.321 -0.077 2.625
H 0.293 -3.787 -3.328
F -1.439 2.143 3.428
H -0.272 1.252 -1.329
H 1.408 2.315 1.861
F 0.505 2.554 4.260
C 0.210 -2.841 -3.858
C 1.312 -0.388 1.263
H -1.377 1.543 0.898
H 1.257 0.315 3.301
H 1.423 -1.439 1.530
C 0.434 1.839 2.011
H -0.472 -2.969 -4.697
H 1.053 -0.789 -0.835
H 2.313 0.014 1.083
C 0.297 1.179 -0.403
H -0.954 -3.094 -1.613
C -1.516 -1.182 -0.914
F -0.359 3.907 2.827
N -0.952 -2.119 -1.850
O -0.715 -0.967 0.218
H -1.703 -0.262 -1.465
H 1.179 -2.553 -4.254
C 0.645 0.377 2.402
C -0.217 2.609 3.131
C -0.309 -1.723 -2.988
H -2.451 -1.582 -0.530
C -0.380 1.951 0.723

O=Cc1cccnc1N[N+](=O)[O-], C6H5N3O3

Frequencies (harmonic, cm-1): 67, 80, 102, 122, 204, 253, 310, 337, 420, 457, 499, 540, 627, 644, 671, 755, 800, 816, 822, 844, 933, 982, 1004, 1019, 1027, 1084, 1120, 1196, 1252, 1293, 1304, 1351, 1416, 1425, 1479, 1502, 1627, 1644, 1676, 1756, 3009, 3191, 3206, 3221, 3555
Zero-point energy: 3.201 eV
Entropy at 298.15 K (vibrations below 60 cm^-1 counted as 60): 413.1 J/(mol K)
Rotational constants (GHz): 1.395, 0.847, 0.568

17
O=Cc1cccnc1N[N+](=O)[O-] C6H5N3O3
C -1.356 1.706 -1.047
H -1.861 0.519 -2.774
C -0.149 -0.586 -0.262
O 2.347 -2.954 -0.113
N 1.855 -1.874 0.143
H -1.843 2.599 -1.408
N -0.754 -0.581 -1.443
C -0.737 1.672 0.191
C -1.361 0.547 -1.816
N 0.450 -1.830 0.073
C -0.133 0.493 0.620
C 0.428 0.410 1.993
O 2.432 -0.867 0.494
O 0.541 1.383 2.701
H -0.724 2.526 0.853
H 0.165 -2.571 -0.556
H 0.700 -0.592 2.351

CC(C)n1nc(NC(=O)CNCNO)c(S(N)(=O)=O)c1C#N, C10H17N7O4S

Frequencies (harmonic, cm-1): 18, 22, 35, 50, 61, 64, 91, 97, 116, 122, 127, 140, 158, 183, 210, 222, 232, 250, 263, 294, 304, 307, 350, 351, 355, 378, 396, 420, 444, 464, 489, 495, 518, 528, 536, 575, 594, 615, 645, 662, 679, 694, 711, 724, 748, 831, 863, 885, 907, 926, 937, 944, 966, 986, 1028, 1085, 1093, 1100, 1116, 1135, 1138, 1168, 1178, 1183, 1214, 1229, 1246, 1283, 1294, 1313, 1360, 1366, 1386, 1394, 1410, 1415, 1421, 1425, 1431, 1472, 1482, 1484, 1490, 1495, 1498, 1506, 1508, 1519, 1522, 1536, 1582, 1601, 1750, 2289, 2962, 3019, 3049, 3051, 3088, 3091, 3099, 3133, 3136, 3138, 3143, 3448, 3483, 3521, 3557, 3616, 3839
Zero-point energy: 8.338 eV
Entropy at 298.15 K (vibrations below 60 cm^-1 counted as 60): 666.1 J/(mol K)
Rotational constants (GHz): 0.359, 0.172, 0.143

39
CC(C)n1nc(NC(=O)CNCNO)c(S(N)(=O)=O)c1C#N C10H17N7O4S
C 0.976 0.178 -3.706
C 2.439 -0.203 -3.548
H -3.137 2.820 -0.266
H -2.118 -1.156 3.438
N -0.426 -0.862 0.721
S -1.134 2.447 0.582
H -0.077 -0.598 4.824
C -0.244 -0.079 -0.414
C -0.163 2.745 -2.658
H -0.027 -2.682 3.727
H 0.896 1.137 -4.217
C -0.119 1.556 -1.883
N -2.750 2.389 0.561
H 2.891 -0.322 -4.531
H -1.955 -2.662 2.540
H 0.207 -1.819 -3.913
N -0.115 -1.871 3.131
N -0.195 3.671 -3.354
C -1.588 -0.913 1.414
H 0.606 -1.022 -5.442
H 2.523 -1.143 -3.007
C 0.397 -0.707 3.839
H -3.090 1.448 0.746
H 2.167 0.042 4.397
N 1.835 -0.811 3.957
H 0.356 -1.349 1.143
C 0.177 -0.875 -4.453
O -2.634 -0.407 1.039
N 0.310 -0.600 -1.504
C -1.494 -1.691 2.714
H 2.986 0.566 -3.005
N 0.383 0.404 -2.384
H -0.862 -0.570 -4.567
O 2.084 -1.825 4.952
O -0.753 3.731 0.100
H 2.708 -2.402 4.508
O -0.714 1.959 1.855
H 0.191 0.188 3.250
C -0.537 1.287 -0.585

CP(C)CC(=O)OC(=O)CC(=O)O, C7H11O5P

Frequencies (harmonic, cm-1): 15, 24, 39, 69, 74, 95, 136, 181, 206, 214, 242, 250, 255, 308, 354, 383, 422, 503, 547, 562, 603, 661, 679, 703, 717, 729, 774, 792, 833, 850, 919, 925, 943, 965, 973, 1005, 1117, 1161, 1177, 1211, 1254, 1283, 1313, 1326, 1341, 1416, 1440, 1455, 1462, 1468, 1476, 1480, 1802, 1821, 1836, 3033, 3035, 3085, 3093, 3122, 3123, 3129, 3131, 3151, 3153, 3768
Zero-point energy: 4.935 eV
Entropy at 298.15 K (vibrations below 60 cm^-1 counted as 60): 516.4 J/(mol K)
Rotational constants (GHz): 1.311, 0.400, 0.351

24
CP(C)CC(=O)OC(=O)CC(=O)O C7H11O5P
H 2.676 -1.648 2.461
H -3.722 2.041 -2.312
H 2.035 -0.304 1.499
C 2.012 -2.450 -0.441
C -0.544 -1.516 0.391
H 2.970 -2.887 -0.159
O -2.898 2.516 -2.145
H -0.988 -2.128 -0.393
H 2.178 -1.447 -0.834
C -0.316 2.124 0.463
H -1.253 -1.400 1.207
O -0.248 0.788 0.780
C -2.279 1.872 -1.142
P 0.926 -2.470 1.036
C -0.961 2.534 -0.838
H -1.098 3.611 -0.799
C 1.768 -1.200 2.057
O 0.170 0.020 -1.309
H 1.577 -3.068 -1.225
H -0.287 2.303 -1.662
O 0.092 2.915 1.258
O -2.742 0.906 -0.597
C -0.200 -0.194 -0.188
H 1.131 -0.916 2.893

C#Cc1ccc2c(c1OC[C@]1(CN)CC[C@H](O)C1)C[C@@H](C(=O)O)C2, C19H23NO4

Frequencies (harmonic, cm-1): 18, 25, 34, 42, 52, 74, 96, 102, 112, 129, 148, 167, 180, 194, 231, 250, 257, 266, 293, 298, 304, 331, 355, 360, 381, 399, 422, 436, 448, 468, 486, 530, 558, 566, 598, 609, 611, 619, 636, 662, 668, 712, 731, 740, 768, 779, 812, 832, 838, 866, 873, 878, 896, 923, 935, 943, 956, 965, 985, 991, 997, 1012, 1029, 1035, 1062, 1081, 1085, 1092, 1100, 1131, 1156, 1163, 1169, 1172, 1187, 1221, 1227, 1236, 1241, 1245, 1250, 1264, 1286, 1287, 1303, 1311, 1317, 1327, 1330, 1344, 1354, 1361, 1368, 1380, 1405, 1422, 1425, 1427, 1477, 1480, 1489, 1492, 1500, 1502, 1510, 1511, 1528, 1617, 1653, 1672, 1816, 2161, 3002, 3023, 3028, 3031, 3040, 3051, 3052, 3053, 3055, 3073, 3078, 3087, 3108, 3111, 3114, 3119, 3186, 3205, 3458, 3493, 3580, 3769, 3836
Zero-point energy: 10.700 eV
Entropy at 298.15 K (vibrations below 60 cm^-1 counted as 60): 659.7 J/(mol K)
Rotational constants (GHz): 0.292, 0.183, 0.121

47
C#Cc1ccc2c(c1OC[C@]1(CN)CC[C@H](O)C1)C[C@@H](C(=O)O)C2 C19H23NO4
O 0.766 -5.713 -0.519
C 0.857 3.286 -0.278
C 0.316 2.105 -1.084
C 0.277 2.213 -3.537
N -0.213 4.013 0.399
H 0.491 -4.255 2.260
H 1.751 -2.033 0.545
H 2.378 1.959 -1.754
H -0.335 2.045 -4.424
O 0.219 0.814 0.941
H 1.759 0.436 -1.126
H 0.583 -1.573 -0.690
C 1.062 0.977 -3.117
H -0.605 -3.632 -0.491
H -1.440 1.742 0.118
H -0.150 -0.340 -3.902
C -1.486 1.525 3.067
C -0.168 -1.505 1.359
C -0.391 -0.171 1.667
C -1.559 -2.203 3.212
C -1.223 0.157 2.748
H 1.346 3.970 -0.976
C 0.225 -3.539 0.210
C -0.745 -2.511 2.129
C -0.541 2.566 -2.290
O 2.477 -4.297 -0.235
C -1.797 -0.869 3.513
C -1.737 2.671 3.353
H -2.007 -2.983 3.812
H -1.488 2.024 -2.305
C 1.493 1.320 -1.703
H 1.625 2.912 0.407
H 0.136 4.898 0.741
O 0.217 -0.175 -3.031
H -0.780 3.625 -2.215
C -0.542 1.210 -0.210
H -1.109 -4.601 1.609
H -2.433 -0.599 4.343
C -0.311 -3.863 1.628
H -1.961 3.678 3.606
H -0.514 3.491 1.215
C 1.293 -4.509 -0.205
H -0.841 0.324 -0.775
H 0.986 3.010 -3.772
H 1.908 0.764 -3.775
C 0.695 -2.078 0.268
H 1.513 -6.285 -0.736